# Calculated geometry (gas phase, Å, at the energy minimum)

16
C4H8N2OS
H 1.090 -2.167 -1.373
C -0.698 -0.071 0.331
H -1.575 -0.534 0.776
H -1.311 -0.863 -1.415
C -0.527 1.311 0.876
O -0.889 0.505 2.889
H 0.497 -0.233 -2.738
N -0.624 1.640 2.104
H 1.026 0.877 -1.470
H -0.320 2.123 0.192
H 2.399 -1.029 -1.003
S 0.788 -1.113 0.778
C 0.544 -0.082 -1.661
N -0.805 -0.042 -1.109
H -0.922 0.870 3.775
C 1.325 -1.191 -0.953

Structure: O/N=C\[C@H]1NCCS1

33
C12H19NSi
H 3.475 -2.342 -1.868
C -1.221 1.250 2.218
H 3.222 -1.084 -3.086
H 0.296 2.347 1.172
H 2.371 1.009 0.562
H -0.920 1.629 3.187
H 0.161 -2.470 -0.433
H 2.048 -2.381 -2.917
C -3.047 -0.057 3.359
C -2.289 0.360 2.131
H -0.463 0.584 -3.688
C 2.914 0.429 -0.186
C -0.117 1.559 -1.419
N 0.224 -0.045 -3.259
C 2.721 -1.728 -2.363
H -2.374 -0.226 4.198
C -0.532 1.656 1.079
H -2.244 -0.107 -1.236
H 3.685 -0.140 0.335
Si 1.772 -0.723 -1.119
H 0.668 2.268 -1.149
H -3.607 -0.973 3.181
H -3.472 -0.808 0.776
C 0.511 0.341 -2.070
C -0.890 1.179 -0.180
C -2.649 -0.112 0.868
H 0.348 -1.268 0.845
H -3.756 0.715 3.657
H 3.415 1.126 -0.860
C 0.883 -1.839 0.086
H 1.599 -2.491 0.590
H -0.773 2.049 -2.145
C -1.960 0.290 -0.269

Structure: Cc1ccc(CC(=N)[Si](C)(C)C)cc1

46
C15H25ClN2O3
H 2.170 5.067 0.850
O 3.879 0.269 2.390
C -3.108 -3.277 -2.541
H 0.098 -2.317 0.455
H -3.853 -3.441 -3.321
Cl 0.646 4.820 2.619
H -3.135 -4.153 -1.885
C -0.219 -0.220 0.746
C 0.861 3.427 0.265
C -1.715 -3.150 -3.146
O 1.299 -1.251 -0.849
H -0.229 2.337 1.737
H -0.980 -0.769 -1.915
H -1.456 -4.053 -3.700
C -0.672 -2.882 -2.068
H 3.374 3.851 2.419
O 4.409 2.073 3.469
H -1.147 -0.418 1.282
C 0.920 -0.010 1.784
C -0.328 1.118 -0.023
C -1.004 -1.637 -1.244
C -3.455 -2.034 -1.732
H -3.509 -1.173 -2.405
N 2.779 3.349 1.773
H -1.710 -2.325 -3.866
H -1.359 1.400 -0.230
H -0.630 -3.743 -1.390
H 1.471 3.233 -0.622
H 2.009 -1.319 -0.207
H -2.419 -2.570 0.078
C 2.373 2.084 2.352
C 0.400 2.117 0.867
H -2.681 -0.845 -0.119
N 3.666 1.409 2.762
H 0.028 4.065 -0.023
H 1.611 -0.849 1.837
C 0.054 -1.414 -0.168
H -4.439 -2.139 -1.273
C 1.591 1.286 1.346
C -2.410 -1.755 -0.655
H 0.499 0.117 2.784
C 1.736 4.165 1.266
H 1.825 2.198 3.295
H 0.318 -2.775 -2.507
H 0.202 1.034 -0.975
H 2.241 1.101 0.487

Structure: O=[N+]([O-])[C@H]1N[C@H](Cl)C[C@H]2C[C@@H]([C@H](O)C3CCCCC3)C[C@@H]21